**Calculated torsional profiles (gas phase, the rest relaxed at each angle, atoms numbered as in the SMILES, hydrogens last, ±0.1 kcal/mol)**

C=C(C#CC)/C=C/N

C1-C2-C6-C7 angle (degrees)  relative energy (kcal/mol)
-165                         0.4
-150                         1.7
-135                         3.6
-120                         5.8
-105                         7.1
-90                          6.8
-75                          5.6
-60                          4.3
-45                          3.4
-30                          3.2
-15                          3.6
0                            4.1
15                           3.6
30                           3.2
45                           3.4
60                           4.3
75                           5.6
90                           6.8
105                          7.1
120                          5.8
135                          3.6
150                          1.7
165                          0.4
180                          0.0

C[C@@H](N=O)c1ccncc1

C1-C2-C5-C6 angle (degrees)  relative energy (kcal/mol)
-165                         1.1
-150                         1.5
-135                         1.6
-120                         1.3
-105                         0.9
-90                          0.5
-75                          0.1
-60                          0.0
-45                          0.2
-30                          0.5
-15                          0.5
0                            0.7
15                           1.1
30                           1.5
45                           1.7
60                           1.4
75                           0.9
90                           0.4
105                          0.1
120                          0.0
135                          0.2
150                          0.4
165                          0.5
180                          0.7

FCc1ccn[nH]1

F1-C2-C3-C4 angle (degrees)  relative energy (kcal/mol)
-165                         0.3
-150                         0.1
-135                         0.0
-120                         0.0
-105                         0.0
-90                          0.2
-75                          0.6
-60                          1.1
-45                          1.6
-30                          1.9
-15                          2.1
0                            2.2
15                           2.1
30                           1.9
45                           1.6
60                           1.1
75                           0.6
90                           0.2
105                          0.0
120                          0.0
135                          0.0
150                          0.1
165                          0.3
180                          0.3

FC(F)(F)c1ccc([C@@H]2C=CC3=CC=C[C@@H]32)cc1

F1-C2-C5-C6 angle (degrees)  relative energy (kcal/mol)
-165                         0.0
-150                         0.0
-135                         0.0
-120                         0.0
-105                         0.0
-90                          0.0
-75                          0.1
-60                          0.1
-45                          0.0
-30                          0.0
-15                          0.0
0                            0.0
15                           0.0
30                           0.0
45                           0.1
60                           0.1
75                           0.0
90                           0.0
105                          0.0
120                          0.0
135                          0.0
150                          0.0
165                          0.1
180                          0.1